Computed geometry and vibrations (gas phase, Å, at the energy minimum)

**O=C(C[C@H]1CC[C@H](C(F)F)C[C@H]2C[C@H]2C1)c1nnno1, C13H17F2N3O2**

37
C13H17F2N3O2
C 2.3259 -1.1150 -3.2577
H 3.2890 -0.2363 -0.6526
C -2.0798 -0.1321 1.0634
C -2.1771 -0.2822 2.5553
F 1.8137 -2.1318 -4.0057
H 2.4529 1.3992 -2.4694
C 0.4204 -1.3178 -1.6782
N -4.9735 0.5979 4.6478
H 2.2785 2.4794 0.3890
C 1.2143 -0.3591 -2.5669
C 2.4826 0.4781 -0.5357
F 2.9925 -0.3001 -4.1211
C 1.7335 0.3696 0.7672
C -0.8093 -0.6898 -1.0011
C 1.7761 0.8517 -1.8123
O -1.3380 -0.7726 3.2687
H -1.6586 -1.3573 -1.1587
H 1.0820 -1.7371 -0.9166
H 3.0608 -1.5476 -2.5778
H 0.0838 0.9653 1.9306
C -0.6945 -0.4453 0.5076
N -4.4148 0.8380 2.5572
H 0.9567 1.5345 -1.5877
H -1.0753 0.2499 -1.4970
O -3.7021 0.0080 4.4518
H 0.5646 -0.0008 -3.3709
H -0.3451 -1.3685 0.9795
H 0.0163 1.5702 0.2938
H -2.8410 -0.7967 0.6412
H 0.0961 -2.1527 -2.2971
H 3.6453 1.4909 1.0759
N -5.3472 1.0604 3.5482
C 2.7052 1.4977 0.5462
H 2.0664 -0.4185 1.4313
C 0.2649 0.6871 0.8893
H -2.4046 0.8771 0.7953
C -3.4605 0.2064 3.1673

Vibrational wavenumbers, cm⁻¹: 20, 30, 37, 62, 76, 93, 107, 144, 156, 185, 188, 211, 224, 253, 297, 315, 338, 380, 401, 415, 434, 476, 487, 511, 529, 548, 570, 637, 689, 713, 729, 761, 781, 799, 806, 858, 878, 889, 897, 932, 968, 982, 996, 1013, 1024, 1042, 1053, 1060, 1071, 1077, 1097, 1104, 1115, 1118, 1136, 1138, 1152, 1176, 1185, 1215, 1229, 1234, 1248, 1280, 1291, 1302, 1318, 1335, 1351, 1364, 1369, 1385, 1391, 1402, 1407, 1415, 1422, 1428, 1446, 1448, 1452, 1482, 1494, 1503, 1511, 1514, 1557, 1777, 3012, 3022, 3025, 3035, 3037, 3045, 3060, 3061, 3066, 3070, 3085, 3098, 3102, 3134, 3139, 3151, 3228
Zero-point energy: 785.4 kJ/mol
Entropy at 298.15 K (vibrations below 60 cm^-1 counted as 60): 576.6 J/(mol K)
Rotational constants (GHz): 0.883, 0.122, 0.114

**O=C(C[C@H]1CC[C@H](C(F)F)C[C@@H]2C[C@H]2C1)c1nnno1, C13H17F2N3O2**

37
C13H17F2N3O2
F 3.3587 1.8830 3.0596
H 2.6598 0.4965 -2.9929
N -5.3427 0.0197 -0.9321
H 0.9335 -1.4220 0.4234
N -5.8485 -0.5121 0.0803
C -2.6656 -2.1961 -0.0487
C 0.0279 -0.8528 0.6426
H 2.5829 2.1940 -2.3365
H -1.9594 -1.8513 -2.0159
C 1.8735 0.7148 1.6402
H 2.5580 -0.4579 -0.7643
O -2.6485 -2.9891 0.8610
C -0.7629 -0.6687 -0.6642
O -4.9095 -1.4404 0.5879
H 0.7242 -1.1607 -2.1485
C -3.8877 -1.3406 -0.2450
N -4.0817 -0.4738 -1.1907
C 2.2856 0.5901 -0.8126
C 0.1105 -0.2973 -1.8700
C 2.3208 1.1540 -2.2052
H -1.4870 0.1401 -0.5195
H -0.5376 -0.0753 -2.7216
H 3.6524 1.4097 0.6362
C -1.5454 -1.9502 -1.0115
C 2.0435 1.6019 2.8507
C 1.0041 0.8595 -1.5411
H -0.0675 1.3084 0.9171
H -0.5581 -1.4902 1.3068
H -0.0982 0.3839 2.3947
C 0.3758 0.4434 1.4152
F 1.6011 0.9744 3.9751
H 2.3712 -0.2280 1.8872
H 2.2294 2.3896 0.3194
C 2.5816 1.3593 0.4393
H 0.4780 1.7473 -1.2098
H 1.5104 2.5511 2.7690
H -0.8824 -2.8143 -0.9759

Vibrational wavenumbers, cm⁻¹: 17, 33, 43, 63, 68, 80, 113, 143, 178, 183, 204, 228, 252, 273, 303, 315, 340, 359, 364, 379, 436, 461, 479, 504, 511, 549, 606, 640, 665, 696, 718, 759, 786, 816, 829, 864, 887, 906, 922, 947, 967, 970, 1009, 1020, 1032, 1044, 1056, 1060, 1070, 1082, 1104, 1108, 1114, 1129, 1139, 1140, 1162, 1167, 1189, 1221, 1238, 1242, 1252, 1270, 1281, 1307, 1313, 1328, 1338, 1352, 1367, 1383, 1389, 1393, 1398, 1402, 1409, 1416, 1444, 1461, 1475, 1493, 1495, 1504, 1510, 1522, 1554, 1771, 3010, 3014, 3021, 3034, 3043, 3045, 3057, 3063, 3073, 3078, 3091, 3095, 3120, 3134, 3139, 3142, 3227
Zero-point energy: 785.9 kJ/mol
Entropy at 298.15 K (vibrations below 60 cm^-1 counted as 60): 576.2 J/(mol K)
Rotational constants (GHz): 0.525, 0.163, 0.141

**O=C(C[C@H]1CC[C@H](C(F)F)C[C@@H]2C[C@@H]2C1)c1nnno1, C13H17F2N3O2**

37
C13H17F2N3O2
H -0.5691 1.8337 -0.9462
C 0.4379 -0.7017 -1.8426
H 1.1424 -1.3803 -2.3287
H 1.6458 1.2852 -0.2597
H -0.3630 2.4771 0.6603
H -1.8180 0.8052 -2.2739
H 0.0247 -1.2398 0.2140
C -0.9781 -1.1718 -2.1940
H -2.8540 -0.9847 0.0031
H 0.6079 -0.0409 2.2845
C 1.2385 0.6602 1.7315
H -2.9940 -0.4726 -2.4188
C 2.6726 0.2708 1.9546
H 0.6099 0.2780 -2.2952
F -0.8676 -0.4249 -4.4355
H -1.1748 -2.1074 -1.6598
N 2.2725 0.0954 4.4199
C -3.0439 1.2074 0.1066
O 4.3003 -0.2931 3.6970
N 3.0994 -0.2089 5.4805
C 0.8491 0.7453 0.2593
C -1.6700 0.7863 0.5494
H 1.1018 1.6230 2.2354
O 3.5165 0.1658 1.0999
C -1.0101 -1.5379 -3.6608
H -3.1023 2.0335 -0.5893
C -2.0945 -0.1729 -1.8784
H 1.7281 -1.1462 -0.1799
H -3.8534 1.1542 0.8181
C 0.7659 -0.6599 -0.3417
F -2.2036 -2.0983 -3.9981
N 4.2692 -0.4384 5.1041
C -0.4497 1.5433 0.0980
H -0.2255 -2.2387 -3.9460
C 3.0550 0.0265 3.3882
H -1.6177 0.3991 1.5600
C -2.4480 -0.0717 -0.4156

Vibrational wavenumbers, cm⁻¹: 18, 33, 41, 64, 75, 85, 125, 150, 154, 184, 193, 195, 237, 266, 278, 282, 334, 353, 403, 410, 464, 474, 498, 523, 526, 570, 575, 689, 701, 714, 729, 771, 787, 794, 824, 854, 880, 886, 892, 929, 956, 968, 989, 1005, 1015, 1032, 1049, 1055, 1059, 1072, 1088, 1103, 1112, 1115, 1142, 1148, 1162, 1176, 1182, 1203, 1233, 1245, 1254, 1279, 1293, 1313, 1314, 1332, 1346, 1363, 1377, 1383, 1396, 1406, 1413, 1416, 1424, 1426, 1433, 1447, 1450, 1488, 1495, 1498, 1510, 1517, 1557, 1777, 3022, 3026, 3028, 3030, 3034, 3043, 3052, 3069, 3073, 3083, 3088, 3091, 3097, 3135, 3137, 3148, 3229
Zero-point energy: 785.7 kJ/mol
Entropy at 298.15 K (vibrations below 60 cm^-1 counted as 60): 576.3 J/(mol K)
Rotational constants (GHz): 0.750, 0.132, 0.121

**O=C(C[C@H]1CC[C@H](CCCc2nnns2)NC1)[C@H]1SC[C@H]2CC[C@H]21, C17H26N4OS2**

50
C17H26N4OS2
C -1.6120 1.8448 1.6804
O -0.5965 -1.5114 -2.1738
H -0.1502 6.1462 0.5913
H 1.6199 -3.1678 -1.0802
S 0.0107 -4.6116 -0.0627
H 0.6013 -1.6122 0.7487
H -1.8248 4.3166 0.5904
H 1.5031 -6.0253 -3.0488
H 1.1730 0.7675 0.3163
C -1.2177 0.3724 1.6421
H 1.9344 -5.8874 -0.7104
H 0.2174 4.9003 -0.5942
H 1.0651 -3.5805 -3.3887
H -1.8396 2.1538 2.7030
H -2.5181 1.9995 1.0843
H -1.6809 0.0399 -0.4280
N 1.6085 5.9621 4.7826
H -1.0568 -2.1402 0.7288
C 0.5670 -3.3850 -1.2967
S 1.5382 6.6901 3.2673
H -0.8696 2.4699 -0.8727
H 1.9227 3.9161 0.8520
C 1.6305 5.1697 2.5109
H -0.7205 -6.4007 -3.9811
H -1.0553 4.4905 2.1530
C -0.8741 4.1901 1.1176
C -0.7277 -5.8853 -3.0233
H 0.3854 2.5768 1.7474
H 0.4640 -6.8763 -0.6982
C -0.8124 -0.0489 0.2323
C -0.4947 2.7154 1.1101
C 0.2703 0.8960 -0.2922
C 0.4414 -4.0727 -2.6454
C -0.3424 -1.4935 0.2059
N 1.6922 4.6941 4.6676
C -0.9998 -4.3672 -3.1229
H -0.3722 0.2104 2.3195
H -1.7659 -4.0103 -2.4384
C 0.6864 -5.6035 -2.4647
H -1.2222 -3.9946 -4.1190
H 2.2579 5.6150 0.5349
N -0.0950 2.3075 -0.2363
C 1.5763 4.9305 1.0396
H 0.5259 0.6451 -1.3206
N 1.7062 4.2088 3.4009
H -2.0357 -0.2558 2.0013
C -0.1781 -2.0683 -1.1826
C 0.8794 -5.9113 -0.9845
H -1.3782 -6.4256 -2.3366
C 0.1631 5.1062 0.4736

Vibrational wavenumbers, cm⁻¹: 13, 15, 18, 27, 42, 47, 76, 84, 99, 102, 122, 128, 170, 183, 217, 236, 250, 258, 274, 312, 333, 348, 359, 373, 414, 426, 469, 473, 488, 509, 526, 546, 568, 612, 631, 655, 675, 680, 694, 718, 730, 743, 751, 783, 804, 826, 843, 865, 873, 879, 888, 895, 915, 930, 939, 953, 959, 981, 984, 995, 1010, 1029, 1044, 1055, 1065, 1075, 1085, 1101, 1111, 1112, 1126, 1133, 1139, 1154, 1155, 1169, 1189, 1200, 1206, 1211, 1234, 1238, 1254, 1261, 1268, 1275, 1280, 1282, 1289, 1298, 1300, 1330, 1335, 1338, 1338, 1341, 1349, 1352, 1375, 1383, 1390, 1396, 1404, 1417, 1419, 1447, 1465, 1471, 1477, 1478, 1480, 1486, 1491, 1494, 1498, 1503, 1506, 1760, 3002, 3002, 3005, 3008, 3010, 3014, 3026, 3028, 3040, 3049, 3050, 3060, 3062, 3064, 3067, 3071, 3080, 3083, 3100, 3101, 3106, 3114, 3118, 3126, 3143, 3474
Zero-point energy: 1111.2 kJ/mol
Entropy at 298.15 K (vibrations below 60 cm^-1 counted as 60): 672.4 J/(mol K)
Rotational constants (GHz): 0.628, 0.060, 0.058